## Reaction enthalpies from bond strengths (computed, gas phase, 298.15 K, bond dissociation enthalpies in kJ/mol, ±3 kJ/mol)

C#CC(CN)NC(=O)c1ccccc1 + Cl (hydrogen chloride) -> NCCl + C#CCNC(=O)c1ccccc1: ΔH 26 kJ/mol
  broken: C-C in C#CC(CN)NC(=O)c1ccccc1 281, Cl-H in Cl (hydrogen chloride) 431
  formed: C-Cl in NCCl 343, C-H in C#CCNC(=O)c1ccccc1 343